## Calculated conformers (isolated molecules, atoms numbered as in the SMILES, hydrogens last, machine-learned potential, ±0.1 kcal/mol)

### COC[C@H](N)Cc1ccc(F)cc1

conformer	shape	relative energy (kcal/mol)
1	C1-O2-C3-C4 -178°; O2-C3-C4-N5 67°; C3-C4-N5-H20 -175°; C3-C4-C6-C7 -58°; C4-C6-C7-C8 -80°	0.00
2	C1-O2-C3-C4 179°; O2-C3-C4-N5 180°; C3-C4-N5-H20 60°; C3-C4-C6-C7 61°; C4-C6-C7-C8 -92°	0.12
3	C1-O2-C3-C4 179°; O2-C3-C4-N5 -62°; C3-C4-N5-H20 172°; C3-C4-C6-C7 -64°; C4-C6-C7-C8 108°	0.38
4	C1-O2-C3-C4 -178°; O2-C3-C4-N5 -174°; C3-C4-N5-H20 68°; C3-C4-C6-C7 -175°; C4-C6-C7-C8 -100°	0.46
5	C1-O2-C3-C4 176°; O2-C3-C4-N5 -64°; C3-C4-N5-H20 168°; C3-C4-C6-C7 48°; C4-C6-C7-C8 -107°	1.05

### COC[C@H](N)O

conformer	shape	relative energy (kcal/mol)
1	C1-O2-C3-C4 -178°; O2-C3-C4-N5 175°; C3-C4-N5-H13 173°; C3-C4-O6-H15 -44°; hydrogen bond O6-H···O2 2.18 Å	0.00
2	C1-O2-C3-C4 180°; O2-C3-C4-N5 67°; C3-C4-N5-H13 -56°; C3-C4-O6-H15 48°; hydrogen bond O6-H···O2 2.27 Å	0.03
3	C1-O2-C3-C4 80°; O2-C3-C4-N5 169°; C3-C4-N5-H13 -68°; C3-C4-O6-H15 -32°; hydrogen bond O6-H···O2 2.14 Å	1.10
4	C1-O2-C3-C4 -179°; O2-C3-C4-N5 -61°; C3-C4-N5-H13 162°; C3-C4-O6-H15 84°	1.26
5	C1-O2-C3-C4 -82°; O2-C3-C4-N5 -60°; C3-C4-N5-H13 160°; C3-C4-O6-H15 83°	2.51

15
COC[C@H](N)O conformer 1, 0.00 kcal/mol
C -1.277 1.331 -1.523
O -0.105 0.902 -0.867
C -0.314 -0.287 -0.136
C 0.987 -0.625 0.559
N 0.791 -1.758 1.407
O 1.437 0.498 1.306
H -1.632 0.572 -2.224
H -2.073 1.545 -0.803
H -1.031 2.237 -2.068
H -0.608 -1.107 -0.797
H -1.100 -0.139 0.616
H 1.736 -0.886 -0.194
H 1.674 -2.059 1.793
H 0.201 -1.495 2.187
H 1.314 1.270 0.744

15
COC[C@H](N)O conformer 2, 0.03 kcal/mol
C 1.738 0.223 -1.375
O 0.915 0.142 -0.233
C -0.396 -0.283 -0.553
C -1.164 -0.333 0.751
N -1.309 1.003 1.268
O -0.541 -1.250 1.640
H 1.803 -0.745 -1.879
H 1.353 0.963 -2.081
H 2.727 0.523 -1.043
H -0.368 -1.279 -1.005
H -0.868 0.420 -1.245
H -2.156 -0.744 0.572
H -0.398 1.431 1.365
H -1.735 0.970 2.184
H 0.399 -1.040 1.632

15
COC[C@H](N)O conformer 3, 1.10 kcal/mol
C -1.592 -1.017 1.015
O -1.238 0.329 0.760
C 0.162 0.516 0.664
C 0.689 0.096 -0.700
N 2.041 0.541 -0.833
O -0.148 0.639 -1.711
H -1.260 -1.685 0.217
H -1.164 -1.356 1.961
H -2.676 -1.053 1.077
H 0.687 -0.029 1.452
H 0.337 1.584 0.793
H 0.696 -0.994 -0.787
H 2.063 1.552 -0.875
H 2.439 0.197 -1.695
H -1.036 0.679 -1.337

15
COC[C@H](N)O conformer 4, 1.26 kcal/mol
C 0.372 1.753 -1.521
O -0.311 0.701 -0.877
C 0.558 -0.087 -0.095
C -0.251 -1.206 0.530
N -1.270 -0.628 1.376
O 0.586 -2.038 1.302
H 0.842 2.421 -0.793
H 1.143 1.367 -2.193
H -0.361 2.309 -2.098
H 1.013 0.514 0.703
H 1.356 -0.518 -0.706
H -0.647 -1.845 -0.262
H -1.999 -1.300 1.570
H -1.691 0.164 0.906
H 0.660 -1.605 2.158

### COC[C@H](N)P(C)C

conformer	shape	relative energy (kcal/mol)
1	C1-O2-C3-C4 176°; O2-C3-C4-N5 -62°; C3-C4-N5-H15 50°; C3-C4-P6-C7 71°	0.00
2	C1-O2-C3-C4 180°; O2-C3-C4-N5 62°; C3-C4-N5-H15 67°; C3-C4-P6-C7 90°	0.35
3	C1-O2-C3-C4 177°; O2-C3-C4-N5 -63°; C3-C4-N5-H15 167°; C3-C4-P6-C7 179°	0.59
4	C1-O2-C3-C4 -177°; O2-C3-C4-N5 68°; C3-C4-N5-H15 -63°; C3-C4-P6-C7 -158°	1.08
5	C1-O2-C3-C4 -76°; O2-C3-C4-N5 -53°; C3-C4-N5-H15 -67°; C3-C4-P6-C7 -165°	1.27

### COCC[C@H](C)N

conformer	shape	relative energy (kcal/mol)
1	C1-O2-C3-C4 179°; O2-C3-C4-C5 55°; C3-C4-C5-C6 173°; C4-C5-N7-H19 -74°	0.00
2	C1-O2-C3-C4 -177°; O2-C3-C4-C5 67°; C3-C4-C5-C6 -170°; C4-C5-N7-H19 70°	0.28
3	C1-O2-C3-C4 -179°; O2-C3-C4-C5 -66°; C3-C4-C5-C6 -166°; C4-C5-N7-H19 -44°; hydrogen bond N7-H···O2 2.18 Å	0.53
4	C1-O2-C3-C4 178°; O2-C3-C4-C5 175°; C3-C4-C5-C6 -175°; C4-C5-N7-H19 63°	0.88
5	C1-O2-C3-C4 -178°; O2-C3-C4-C5 -55°; C3-C4-C5-C6 -55°; C4-C5-N7-H19 67°	1.01

### COCC[C@H](N)CC(=O)O

conformer	shape	relative energy (kcal/mol)
1	C1-O2-C3-C4 -179°; O2-C3-C4-C5 -57°; C3-C4-C5-N6 74°; C4-C5-N6-H19 71°; C4-C5-C7-C8 -168°; hydrogen bond N6-H···O2 2.13 Å; hydrogen bond O10-H···N6 1.77 Å	0.00
2	C1-O2-C3-C4 77°; O2-C3-C4-C5 67°; C3-C4-C5-N6 -66°; C4-C5-N6-H19 165°; C4-C5-C7-C8 57°; hydrogen bond N6-H···O2 2.07 Å; hydrogen bond O10-H···N6 1.77 Å	0.31
3	C1-O2-C3-C4 -176°; O2-C3-C4-C5 -51°; C3-C4-C5-N6 -53°; C4-C5-N6-H19 -50°; C4-C5-C7-C8 -170°; hydrogen bond O10-H···N6 1.79 Å	0.90
4	C1-O2-C3-C4 -180°; O2-C3-C4-C5 67°; C3-C4-C5-N6 -76°; C4-C5-N6-H19 48°; C4-C5-C7-C8 -177°; hydrogen bond N6-H···O2 2.14 Å	1.22
5	C1-O2-C3-C4 178°; O2-C3-C4-C5 55°; C3-C4-C5-N6 177°; C4-C5-N6-H19 52°; C4-C5-C7-C8 -180°; hydrogen bond N6-H···O9 2.29 Å	1.92

### COCC[C@H](N)c1cccs1

conformer	shape	relative energy (kcal/mol)
1	C1-O2-C3-C4 -178°; O2-C3-C4-C5 59°; C3-C4-C5-N6 -178°; C4-C5-N6-H20 -61°; C4-C5-C7-C8 -114°	0.00
2	C1-O2-C3-C4 -174°; O2-C3-C4-C5 57°; C3-C4-C5-N6 176°; C4-C5-N6-H20 60°; C4-C5-C7-C8 80°	0.07
3	C1-O2-C3-C4 175°; O2-C3-C4-C5 -59°; C3-C4-C5-N6 79°; C4-C5-N6-H20 -175°; C4-C5-C7-C8 -83°; hydrogen bond N6-H···O2 2.16 Å	0.20
4	C1-O2-C3-C4 177°; O2-C3-C4-C5 -63°; C3-C4-C5-N6 -63°; C4-C5-N6-H20 -68°; C4-C5-C7-C8 -121°	0.59
5	C1-O2-C3-C4 -178°; O2-C3-C4-C5 -52°; C3-C4-C5-N6 -55°; C4-C5-N6-H20 -173°; C4-C5-C7-C8 86°	0.86